**Computed electron affinities of radicals (gas phase, 298.15 K, ±0.5 kcal/mol)**

| radical | anion | electron affinity (kcal/mol) |
| --- | --- | --- |
| COC[C](C)C(N)=O | COC[C-](C)C(N)=O | 36.1 |
| COCC(C)C([NH])=O | COCC(C)C([NH-])=O | 67.3 |